Computed isomers (isolated molecules, 298.15 K):

C10H11N3O2 (±0.011 eV)

| isomer | ΔH relative to the lowest isomer listed (eV) |
| --- | --- |
| NC(=O)CC(=O)/N=C\c1ccc(N)cc1 | 0.114 |
| NC(=O)CC(=O)/N=C/c1ccc(N)cc1 | 0.000 |

C11H12ClF3 (±0.03 eV)

| isomer | ΔH relative to the lowest isomer listed (eV) |
| --- | --- |
| Cc1ccc([C@@H](Cl)CCC(F)(F)F)cc1 | 0.000 |
| CCC[C@@H](Cl)c1ccc(C(F)(F)F)cc1 | 0.198 |

C16H12F2 (±0.012 eV)

| isomer | ΔH relative to the lowest isomer listed (eV) |
| --- | --- |
| Fc1ccc(/C=C\C=C\c2ccc(F)cc2)cc1 | 0.095 |
| Fc1ccc(/C=C/C=C/c2ccc(F)cc2)cc1 | 0.000 |
| Fc1ccc(/C=C\C=C/c2ccc(F)cc2)cc1 | 0.181 |

C12H15NO (±0.03 eV)

| isomer | ΔH relative to the lowest isomer listed (eV) |
| --- | --- |
| COc1ccc([C@@H]2N[C@H]2C2CC2)cc1 | 0.187 |
| c1ccc(O[N@@]2C[C@@H]2C2CCC2)cc1 | 1.358 |
| c1ccc(O[C@@H]2N[C@H]2C2CCC2)cc1 | 0.000 |

C5H8BNO2S (±0.02 eV)

| isomer | ΔH relative to the lowest isomer listed (eV) |
| --- | --- |
| CSc1ccc(B(O)O)[nH]1 | 0.221 |
| NCc1ccc(B(O)O)s1 | 0.310 |
| Cc1csnc1CB(O)O | 0.000 |
| CNc1sccc1B(O)O | 0.417 |

C13H18N6S (±0.013 eV)

| isomer | ΔH relative to the lowest isomer listed (eV) |
| --- | --- |
| CC(C)[C@@H]1CS[C@@H]2[C@@H](/N=C\c3nn[nH]n3)CC[C@@]21C#N | 0.111 |
| CC(C)[C@@H]1CS[C@@H]2[C@@H](/N=C/c3nn[nH]n3)CC[C@]21C#N | 0.317 |
| CC(C)[C@@H]1CS[C@@H]2[C@@H](/N=C/c3nn[nH]n3)CC[C@@]21C#N | 0.016 |
| CC(C)[C@@H]1CS[C@@H]2[C@H](/N=C/c3nn[nH]n3)CC[C@@]21C#N | 0.000 |

C14H13N3O2S (±0.04 eV)

| isomer | ΔH relative to the lowest isomer listed (eV) |
| --- | --- |
| CS(=O)(=O)c1cnc(Cc2cc3ccccc3cn2)[nH]1 | 0.893 |
| COC(=O)c1cc(SC)cnc1/N=N/c1ccccc1 | 2.374 |
| O=C(Nc1cccc2nonc12)[C@@H]1C[C@@H]2CS[C@H]3C[C@@]231 | 4.561 |
| C#COC(=O)[C@@](CC#N)(c1ccncn1)[C@@H]1CCCS1 | 3.580 |
| CSc1ccc(NC(=O)c2ccc(C(N)=O)cc2)cn1 | 0.000 |
| O=C(Oc1ccccn1)[C@@H]1NCC[C@@H]2c3scnc3[C@@H]21 | 2.632 |

C14H16F4N2O2S (±0.014 eV)

| isomer | ΔH relative to the lowest isomer listed (eV) |
| --- | --- |
| O=C(Nc1ccsc1CCO)[C@@]12C[C@H](F)[C@]1(C(F)(F)F)CCN2 | 0.000 |
| O=C(Nc1ccsc1CCO)[C@@]12C[C@@H](F)[C@]1(C(F)(F)F)CCN2 | 0.032 |